Heats of reaction, calculated (isolated molecules, 298.15 K, from a machine-learned potential, ±0.7 kcal/mol):

| reaction | type | reaction enthalpy (kcal/mol) |
| --- | --- | --- |
| CC(=O)c1cccc(OCC(N)=O)c1 + methylamine (CN) = CN=C(C)c1cccc(OCC(N)=O)c1 + water (O) | imine formation with methylamine | -0.1 |
| CC(=O)c1cccc(OCC(N)=O)c1 + chlorine (ClCl) = CC(=O)c1cccc(OCC(N)=O)c1Cl + hydrogen chloride (Cl) | chlorination of the aromatic ring | -23.5 |
| C=CC(C(=O)O)c1ccccc1 + water (O) = CC(O)C(C(=O)O)c1ccccc1 | addition of water to the C=C bond | -15.9 |
| C=CC(C(=O)O)c1ccccc1 + chlorine (ClCl) = C=CC(C(=O)O)c1ccc(Cl)cc1 + hydrogen chloride (Cl) | chlorination of the aromatic ring | -29.3 |
| NCCCCCCC(F)(F)F + methane (C) = CCC(F)(F)F + CCCCCN | exchange of groups with methane | 2.5 |
| NCCCCCCC(F)(F)F + chlorine (ClCl) = NCCCCCC(Cl)C(F)(F)F + hydrogen chloride (Cl) | chlorination of a saturated carbon | -25.6 |
| O=C(CS)NCS + methane (C) = CC(=O)NCS + methanethiol (CS) | exchange of groups with methane | 3.3 |
| O=C(CS)NCS + chlorine (ClCl) = O=C(CS)NC(S)Cl + hydrogen chloride (Cl) | chlorination of a saturated carbon | -26.3 |